Conformers (computed, gas phase, atoms numbered as in the SMILES, hydrogens last, machine-learned potential, ±0.4 kJ/mol)

O=C(N[C@]1(Cc2ccccc2)C[C@@H]2CCS[C@H]2O1)c1ccncn1:

conformer	shape	relative energy (kJ/mol)
1	O1-C2-N3-C4 4°; C2-N3-C4-C5 71°; N3-C4-C5-C6 -176°; C4-C5-C6-C7 101°; O1-C2-C19-C20 3°	0.00
2	O1-C2-N3-C4 -8°; C2-N3-C4-C5 -179°; N3-C4-C5-C6 -177°; C4-C5-C6-C7 -79°; O1-C2-C19-C20 -2°; hydrogen bond N3-H···N24 2.16 Å	2.23
3	O1-C2-N3-C4 10°; C2-N3-C4-C5 64°; N3-C4-C5-C6 52°; C4-C5-C6-C7 -99°; O1-C2-C19-C20 2°	3.65
4	O1-C2-N3-C4 -9°; C2-N3-C4-C5 -180°; N3-C4-C5-C6 56°; C4-C5-C6-C7 -103°; O1-C2-C19-C20 -2°	4.13

O=C(N[C@]1(Cl)CCCCS1)[C@@H]1CC[C@H]2CCCc3[nH]nnc3C[C@@H]21:

conformer	shape	relative energy (kJ/mol)
1	O1-C2-N3-C4 11°; C2-N3-C4-Cl5 66°; O1-C2-C11-C12 42°; N3 on C4 equatorial; Cl5 on C4 axial	0.00
2	O1-C2-N3-C4 -2°; C2-N3-C4-Cl5 -69°; O1-C2-C11-C12 38°; N3 on C4 equatorial; Cl5 on C4 axial	7.07
3	O1-C2-N3-C4 -5°; C2-N3-C4-Cl5 -58°; O1-C2-C11-C12 44°; N3 on C4 axial; Cl5 on C4 equatorial	8.86
4	O1-C2-N3-C4 -177°; C2-N3-C4-Cl5 -64°; O1-C2-C11-C12 61°; N3 on C4 axial; Cl5 on C4 equatorial	11.06
5	O1-C2-N3-C4 8°; C2-N3-C4-Cl5 67°; O1-C2-C11-C12 -153°; N3 on C4 equatorial; Cl5 on C4 axial	12.56

O=C(N[C@]1(F)C[C@H](S)CC[C@@H]1C(F)(F)F)[C@H]1CCCOC1:

conformer	shape	relative energy (kJ/mol)
1	O1-C2-N3-C4 -6°; C2-N3-C4-F5 -62°; C6-C7-S8-H26 -66°; C10-C11-C12-F13 48°; O1-C2-C16-C17 -67°; N3 on C4 equatorial; F5 on C4 axial; S8 on C7 equatorial; C12 on C11 axial; C2 on C16 equatorial	0.00
2	O1-C2-N3-C4 -10°; C2-N3-C4-F5 -60°; C6-C7-S8-H26 65°; C10-C11-C12-F13 48°; O1-C2-C16-C17 105°; N3 on C4 equatorial; F5 on C4 axial; S8 on C7 equatorial; C12 on C11 axial; C2 on C16 equatorial	10.31
3	O1-C2-N3-C4 -7°; C2-N3-C4-F5 -60°; C6-C7-S8-H26 65°; C10-C11-C12-F13 -74°; O1-C2-C16-C17 -162°; N3 on C4 equatorial; F5 on C4 axial; S8 on C7 equatorial; C12 on C11 axial; C2 on C16 axial	11.49
4	O1-C2-N3-C4 8°; C2-N3-C4-F5 64°; C6-C7-S8-H26 58°; C10-C11-C12-F13 -76°; O1-C2-C16-C17 -171°; N3 on C4 equatorial; F5 on C4 axial; S8 on C7 equatorial; C12 on C11 axial; C2 on C16 axial	15.46
5	O1-C2-N3-C4 -9°; C2-N3-C4-F5 -55°; C6-C7-S8-H26 -63°; C10-C11-C12-F13 -70°; O1-C2-C16-C17 75°; hydrogen bond N3-H···O20 1.99 Å	16.54

O=C(N[C@]1(F)C[C@H](S)CC[C@@H]1C(F)(F)F)[C@@H]1CCCOC1:

conformer	shape	relative energy (kJ/mol)
1	O1-C2-N3-C4 -8°; C2-N3-C4-F5 -60°; C6-C7-S8-H26 176°; C10-C11-C12-F13 48°; O1-C2-C16-C17 -148°; N3 on C4 equatorial; F5 on C4 axial; S8 on C7 equatorial; C12 on C11 axial; C2 on C16 equatorial	0.00
2	O1-C2-N3-C4 -9°; C2-N3-C4-F5 -60°; C6-C7-S8-H26 62°; C10-C11-C12-F13 167°; O1-C2-C16-C17 -107°; hydrogen bond N3-H···O20 2.08 Å	3.74
3	O1-C2-N3-C4 -10°; C2-N3-C4-F5 -60°; C6-C7-S8-H26 -66°; C10-C11-C12-F13 167°; O1-C2-C16-C17 14°	11.59
4	O1-C2-N3-C4 -12°; C2-N3-C4-F5 -59°; C6-C7-S8-H26 65°; C10-C11-C12-F13 168°; O1-C2-C16-C17 85°	14.40
5	O1-C2-N3-C4 -10°; C2-N3-C4-F5 -61°; C6-C7-S8-H26 -66°; C10-C11-C12-F13 -72°; O1-C2-C16-C17 8°	16.33

O=C(N[C@]1(F)CCCNC1)c1cc(B(O)O)c2ncccc2c1:

conformer	shape	relative energy (kJ/mol)
1	O1-C2-N3-C4 -9°; C2-N3-C4-F5 -64°; O1-C2-C11-C12 -159°; C12-C13-B14-O15 -1°; C13-B14-O15-H35 180°; N3 on C4 equatorial; F5 on C4 axial; hydrogen bond O16-H···N18 1.87 Å	0.00
2	O1-C2-N3-C4 3°; C2-N3-C4-F5 179°; O1-C2-C11-C12 163°; C12-C13-B14-O15 180°; C13-B14-O15-H35 0°; N3 on C4 equatorial; F5 on C4 axial; hydrogen bond O15-H···N18 1.87 Å	0.53
3	O1-C2-N3-C4 -9°; C2-N3-C4-F5 -65°; O1-C2-C11-C12 -158°; C12-C13-B14-O15 -180°; C13-B14-O15-H35 0°; N3 on C4 axial; F5 on C4 equatorial; hydrogen bond O15-H···N18 1.87 Å	1.59

O=C(N[C@]1(F)CCO[C@H]1Sc1ccccn1)N1CCCNC1:

conformer	shape	relative energy (kJ/mol)
1	O1-C2-N3-C4 8°; C2-N3-C4-F5 66°; O8-C9-S10-C11 -147°; C9-S10-C11-C12 160°; O1-C2-N17-C18 -28°; hydrogen bond N3-H···N16 2.08 Å	0.00
2	O1-C2-N3-C4 13°; C2-N3-C4-F5 70°; O8-C9-S10-C11 -99°; C9-S10-C11-C12 148°; O1-C2-N17-C18 155°	7.00
3	O1-C2-N3-C4 13°; C2-N3-C4-F5 70°; O8-C9-S10-C11 -96°; C9-S10-C11-C12 152°; O1-C2-N17-C18 178°	14.82
4	O1-C2-N3-C4 14°; C2-N3-C4-F5 70°; O8-C9-S10-C11 -98°; C9-S10-C11-C12 152°; O1-C2-N17-C18 169°	15.54
5	O1-C2-N3-C4 -11°; C2-N3-C4-F5 -179°; O8-C9-S10-C11 61°; C9-S10-C11-C12 -57°; O1-C2-N17-C18 177°	23.97